# Geometry of C#CC/C=N/COC(C)=O, C7H9NO2 (calculated, gas phase, Å, at the energy minimum)

Rotational constants (GHz): 3.075, 0.518, 0.462

19
C7H9NO2
C 1.39 4.07 0.29
C 1.50 3.12 -0.44
C 1.61 1.95 -1.31
C 0.76 0.82 -0.81
N -0.04 0.23 -1.60
C -0.84 -0.86 -1.15
O -0.62 -1.17 0.23
C -1.32 -2.22 0.69
C -1.05 -2.46 2.15
O -2.07 -2.86 0.01
H 1.30 4.91 0.93
H 2.65 1.62 -1.34
H 1.31 2.19 -2.33
H 0.87 0.53 0.23
H -0.62 -1.74 -1.75
H -1.89 -0.61 -1.29
H -1.39 -1.61 2.73
H -1.56 -3.36 2.47
H 0.03 -2.56 2.31